Heats of reaction (calculated, isolated molecules, 298.15 K, ±0.4 to 0.9 kcal/mol):

reaction: type | reaction enthalpy (kcal/mol) | ΔG (kcal/mol)
- C=C(C)COC(=N)CC(C)C + Br = CC(C)CC(=N)OCC(C)CBr: addition of hydrogen bromide to the C=C bond | -17.0 | -5.3
- C=C(C)COC(=N)CC(C)C + [H][H] = C=C(C)COC(N)CC(C)C: hydrogenation of the C=N bond | -12.6 | -3.8
- C=C(C)COC(=N)CC(C)C + ClCl = C=C(C)COC(=N)CC(C)(C)Cl + Cl: chlorination of a saturated carbon | -32.1 | -30.7
- C=C(C)COC(=N)CC(C)C + C = C=C(C)COC=N + CCC(C)C: exchange of groups with methane | 9.3 | 6.9
- C=C(C)COC(=N)CC(C)C + Cl = CC(C)CC(=N)OCC(C)CCl: addition of hydrogen chloride to the C=C bond | -13.5 | -1.8
- C=C(C)COC(=N)CC(C)C + Cl = CC(C)CC(=N)OCC(C)(C)Cl: addition of hydrogen chloride to the C=C bond | -18.0 | -6.5
- C=C(C)COC(=N)CC(C)C + Br = CC(C)CC(=N)OCC(C)(C)Br: addition of hydrogen bromide to the C=C bond | -19.8 | -8.3
- C=C(C)COC(=N)CC(C)C + ClCl = C=C(C)COC(=N)CC(C)CCl + Cl: chlorination of a saturated carbon | -29.0 | -28.0
- SC1=NCCO1 + ClCl = SC1=NCC(Cl)O1 + Cl: chlorination of a saturated carbon | -31.4 | -30.6
- SC1=NCCO1 + ClCl = SC1=NC(Cl)CO1 + Cl: chlorination of a saturated carbon | -30.8 | -30.1
- SC1=NCCO1 + [H][H] = SC1NCCO1: hydrogenation of the C=N bond | -11.6 | -2.7
- CC(=O)Oc1cccc(CO)c1 + O[N+](=O)[O-] = CC(=O)Oc1ccc([N+](=O)[O-])c(CO)c1 + O: nitration of the aromatic ring with nitric acid | -29.3 | -27.0
- CC(=O)Oc1cccc(CO)c1 + ClCl = CC(=O)Oc1cccc(CO)c1Cl + Cl: chlorination of the aromatic ring | -28.5 | -27.5
- CC(=O)Oc1cccc(CO)c1 + ClCl = O=C(CCl)Oc1cccc(CO)c1 + Cl: chlorination of a saturated carbon | -22.1 | -21.3
- CC(=O)Oc1cccc(CO)c1 + ClCl = CC(=O)Oc1cc(CO)ccc1Cl + Cl: chlorination of the aromatic ring | -27.7 | -27.2
- CC(=O)Oc1cccc(CO)c1 + ClCl = CC(=O)Oc1cccc(C(O)Cl)c1 + Cl: chlorination of a saturated carbon | -32.7 | -31.7
- CC(=O)Oc1cccc(CO)c1 + O = CC(=O)O + OCc1cccc(O)c1: hydrolysis of the C(=O)-O bond | -2.3 | -3.5
- CC(=O)Oc1cccc(CO)c1 + C = CC + O=COc1cccc(CO)c1: exchange of groups with methane | 10.2 | 10.1
- CC(=O)Oc1cccc(CO)c1 = CC(=O)Oc1cccc(C=O)c1 + [H][H]: loss of hydrogen from the alcohol | 14.1 | 5.9
- CN(C)C1CC(F)OC1=O + ClCl = CN(C)C1CC(F)(Cl)OC1=O + Cl: chlorination of a saturated carbon | -28.7 | -28.0
- CN(C)C1CC(F)OC1=O + ClCl = CN(C)C1C(=O)OC(F)C1Cl + Cl: chlorination of a saturated carbon | -25.4 | -24.8
- Cc1ccc(C2CCC=CC2F)cc1 + [H][H] = Cc1ccc(C2CCCCC2F)cc1: hydrogenation of the C=C bond | -29.6 | -20.5
- Cc1ccc(C2CCC=CC2F)cc1 + O = Cc1ccc(C2CCC(O)CC2F)cc1: addition of water to the C=C bond | -11.5 | 0.6
- Cc1ccc(C2CCC=CC2F)cc1 + ClCl = Cc1ccc(C2CCC=CC2F)cc1Cl + Cl: chlorination of the aromatic ring | -30.5 | -29.3
- Cc1ccc(C2CCC=CC2F)cc1 + Cl = Cc1ccc(C2CCCC(Cl)C2F)cc1: addition of hydrogen chloride to the C=C bond | -15.7 | -4.4
- Cc1ccc(C2CCC=CC2F)cc1 + Cl = Cc1ccc(C2CCC(Cl)CC2F)cc1: addition of hydrogen chloride to the C=C bond | -17.0 | -5.7
- Cc1ccc(C2CCC=CC2F)cc1 + O = Cc1ccc(C2CCCC(O)C2F)cc1: addition of water to the C=C bond | -12.1 | -0.3
- Cc1ccc(C2CCC=CC2F)cc1 + ClCl = Cc1ccc(C2CCC=CC2(F)Cl)cc1 + Cl: chlorination of a saturated carbon | -31.6 | -30.6
- Cc1ccc(C2CCC=CC2F)cc1 + ClCl = Cc1ccc(C2CCC=CC2F)c(Cl)c1 + Cl: chlorination of the aromatic ring | -29.6 | -28.7
- CC(C)c1cccc(NCCN)c1 + C = CCN + CNc1cccc(C(C)C)c1: exchange of groups with methane | 6.2 | 3.8
- CC(C)c1cccc(NCCN)c1 + ClCl = CC(C)c1ccc(Cl)c(NCCN)c1 + Cl: chlorination of the aromatic ring | -30.6 | -30.1
- CC(C)c1cccc(NCCN)c1 + O[N+](=O)[O-] = CC(C)c1cc(NCCN)cc([N+](=O)[O-])c1 + O: nitration of the aromatic ring with nitric acid | -32.7 | -31.2
- CC(C)c1cccc(NCCN)c1 + ClCl = CC(C)c1cccc(NCC(N)Cl)c1 + Cl: chlorination of a saturated carbon | -35.2 | -34.0
- CC(C)c1cccc(NCCN)c1 + ClCl = CC(C)c1cc(Cl)cc(NCCN)c1 + Cl: chlorination of the aromatic ring | -30.4 | -29.8
- CC(C)c1cccc(NCCN)c1 + O[N+](=O)[O-] = CC(C)c1cc(NCCN)ccc1[N+](=O)[O-] + O: nitration of the aromatic ring with nitric acid | -28.2 | -26.5
- CC(C)c1cccc(NCCN)c1 + ClCl = CC(C)c1cccc(NC(Cl)CN)c1 + Cl: chlorination of a saturated carbon | -33.9 | -33.2